## Electron affinities of radicals (calculated, isolated molecules, 298.15 K, from a machine-learned potential, ±0.02 eV)

| radical | anion | electron affinity (eV) |
| --- | --- | --- |
| [CH2]S(=O)(=O)NC(=O)NC=C | C=CNC(=O)NS([CH2-])(=O)=O | 2.921 |
| C=C[N]C(=O)NS(C)(=O)=O | C=C[N-]C(=O)NS(C)(=O)=O | 3.058 |
| C=CNC(=O)[N]S(C)(=O)=O | C=CNC(=O)[N-]S(C)(=O)=O | 4.236 |